## Cactus cut from germanium, Ge33H42, heated, 1.5 ps at each temperature, computed

| temperature (K) | bonds left from before heating | pieces | outcome |
| --- | --- | --- | --- |
| 300 | 100% | 1 | holds its shape |
| 700 | 100% | 1 | holds its shape |
| 1100 | 100% | 1 | bends but holds |
| 1600 | 100% | 1 | holds its shape |
| 2200 | 95% | 2 | loses a piece |

Pieces at the end of 2200 K: Ge33H40 and H2

* * *

## Castle cut from silicon, H44Si32, heated, 1.5 ps at each temperature

temperature (K): 300, 700, 1100, 1600, 2200
bonds left from before heating: 100%, 100%, 100%, 100%, 100%
pieces: 1, 1, 1, 1, 1
outcome: holds its shape, holds its shape, holds its shape, bends but holds, bends but holds